Computed reaction energies (isolated molecules, 298.15 K, ±3 kJ/mol):

reaction,type,reaction enthalpy (kJ/mol)
CC(=O)OC(C)(CCl)CS(C)(=O)=O + Cl = CC(=O)OC(C)(C)CS(C)(=O)=O + ClCl,reverse of the chlorination of a saturated carbon,108.8
CC(=O)OC(C)(C)CS(=O)(=O)CCl + Cl = CC(=O)OC(C)(C)CS(C)(=O)=O + ClCl,reverse of the chlorination of a saturated carbon,96.9
CC(=O)OC(C)(C)C + CS(C)(=O)=O = CC(=O)OC(C)(C)CS(C)(=O)=O + C,reverse of the exchange of groups with methane,-6.0
CC(=O)O + CC(C)(O)CS(C)(=O)=O = CC(=O)OC(C)(C)CS(C)(=O)=O + O,reverse of the hydrolysis of the C(=O)-O bond,2.4
CC(=O)OC(C)C + CCS(C)(=O)=O = CC(=O)OC(C)(C)CS(C)(=O)=O + C,reverse of the exchange of groups with methane,-10.2